Computed reaction energies (isolated molecules, 298.15 K, from a machine-learned potential, ±0.03 eV)

reaction	ΔH (eV)
COP(OCCl)OCN(C)C + Cl (hydrogen chloride) → COP(OC)OCN(C)C + ClCl (chlorine)	1.309
NNC1CCCC(NCc2ccc(Cl)nc2)C1 + Cl (hydrogen chloride) → NNC1CCCC(NCc2cccnc2)C1 + ClCl (chlorine)	1.331